Vibrations, computed (isolated molecules, harmonic)

NC(=O)COCC1CC1, C6H11NO2:

Harmonic vibrations (cm^-1): 34, 49, 96, 114, 138, 242, 285, 294, 401, 403, 539, 549, 566, 681, 781, 823, 850, 897, 929, 956, 1032, 1045, 1055, 1071, 1082, 1114, 1136, 1164, 1203, 1210, 1227, 1259, 1297, 1357, 1384, 1417, 1463, 1476, 1499, 1518, 1526, 1611, 1774, 2981, 3012, 3022, 3056, 3147, 3151, 3176, 3234, 3246, 3604, 3748
Zero-point energy: 448 kJ/mol
Entropy at 298.15 K (vibrations below 60 cm^-1 counted as 60): 413.6 J/(mol K)
Rotational constants (GHz): 5.317, 0.639, 0.593

CCOC(=O)c1nnc(OCC)c2nnc(C(F)(F)F)nc12, C11H10F3N5O3:

Harmonic vibrations (cm^-1): 20, 23, 40, 41, 50, 85, 90, 104, 113, 122, 129, 183, 197, 216, 238, 258, 261, 281, 324, 337, 357, 381, 410, 423, 447, 475, 507, 513, 553, 598, 612, 636, 682, 704, 759, 769, 772, 785, 801, 819, 848, 864, 889, 907, 925, 1013, 1038, 1055, 1086, 1128, 1133, 1152, 1171, 1185, 1198, 1214, 1217, 1248, 1283, 1304, 1335, 1340, 1388, 1396, 1400, 1411, 1428, 1430, 1474, 1494, 1495, 1499, 1504, 1506, 1515, 1528, 1572, 1600, 1624, 1806, 3053, 3056, 3073, 3092, 3119, 3132, 3137, 3138, 3148, 3160
Zero-point energy: 585 kJ/mol
Entropy at 298.15 K (vibrations below 60 cm^-1 counted as 60): 620.4 J/(mol K)
Rotational constants (GHz): 0.335, 0.210, 0.136